# Proton affinities (computed, isolated molecules, 298.15 K, machine-learned potential, ±3 kJ/mol)

## CCC(=NO)c1cnnc2c1CCCCN2

{"ion_formed": "CCC(=NO)c1cn[nH+]c2c1CCCCN2", "atom": "N", "proton_affinity_kj_per_mol": 976}
{"ion_formed": "CCC(=NO)c1c[nH+]nc2c1CCCCN2", "atom": "N", "proton_affinity_kj_per_mol": 976}
{"ion_formed": "CCC(=NO)c1cnnc2c1CCCC[NH2+]2", "atom": "N", "proton_affinity_kj_per_mol": 911}
{"ion_formed": "CCC(=[NH+]O)c1cnnc2c1CCCCN2", "atom": "N", "proton_affinity_kj_per_mol": 869}
{"ion_formed": "CCC(=N[OH2+])c1cnnc2c1CCCCN2", "atom": "O", "proton_affinity_kj_per_mol": 773}

## CCC(=O)N(CCO)c1c(F)[nH]c(Cl)c1OCC(=O)n1nccn1

{"ion_formed": "CCC(=[OH+])N(CCO)c1c(F)[nH]c(Cl)c1OCC(=O)n1nccn1", "atom": "O", "proton_affinity_kj_per_mol": 970}
{"ion_formed": "CCC(=O)N(CCO)c1c(F)[nH]c(Cl)c1OCC(=O)n1ncc[nH+]1", "atom": "N", "proton_affinity_kj_per_mol": 924}
{"ion_formed": "CCC(=O)N(CCO)c1c(F)[nH]c(Cl)c1OCC(=[OH+])n1nccn1", "atom": "O", "proton_affinity_kj_per_mol": 882}

## CCC(=O)N(c1nc(C(F)(F)F)n[nH]1)C(Cl)(C(=O)OC)C(F)(F)F

{"ion_formed": "CCC(=O)N(c1[nH]nc(C(F)(F)F)[nH+]1)C(Cl)(C(=O)OC)C(F)(F)F", "atom": "N", "proton_affinity_kj_per_mol": 868}
{"ion_formed": "CCC(=O)N(c1nc(C(F)(F)F)[nH+][nH]1)C(Cl)(C(=O)OC)C(F)(F)F", "atom": "N", "proton_affinity_kj_per_mol": 839}
{"ion_formed": "CCC(=[OH+])N(c1nc(C(F)(F)F)n[nH]1)C(Cl)(C(=O)OC)C(F)(F)F", "atom": "O", "proton_affinity_kj_per_mol": 806}

## CCC(=O)c1ccccc1C(=O)Nc1ccccc1

{"ion_formed": "CCC(=O)c1ccccc1C(=[OH+])Nc1ccccc1", "atom": "O", "proton_affinity_kj_per_mol": 942}

## CCC(=O)c1cncnc1C(=O)c1nn[nH]n1

{"ion_formed": "CCC(=O)c1cnc[nH+]c1C(=O)c1nn[nH]n1", "atom": "N", "proton_affinity_kj_per_mol": 893}
{"ion_formed": "CCC(=O)c1c[nH+]cnc1C(=O)c1nn[nH]n1", "atom": "N", "proton_affinity_kj_per_mol": 878}
{"ion_formed": "CCC(=O)c1cncnc1C(=O)c1n[nH]n[nH+]1", "atom": "N", "proton_affinity_kj_per_mol": 866}
{"ion_formed": "CCC(=[OH+])c1cncnc1C(=O)c1nn[nH]n1", "atom": "O", "proton_affinity_kj_per_mol": 854}
{"ion_formed": "CCC(=O)c1cncnc1C(=O)c1nn[nH][nH+]1", "atom": "N", "proton_affinity_kj_per_mol": 807}
{"ion_formed": "CCC(=O)c1cncnc1C(=O)c1n[nH][nH+]n1", "atom": "N", "proton_affinity_kj_per_mol": 779}

## CCC(=O)c1noc(C(=O)c2ncnc3cnncc23)n1

{"ion_formed": "CCC(=O)c1noc(C(=O)c2ncnc3cn[nH+]cc23)n1", "atom": "N", "proton_affinity_kj_per_mol": 902}
{"ion_formed": "CCC(=O)c1noc(C(=O)c2ncnc3c[nH+]ncc23)n1", "atom": "N", "proton_affinity_kj_per_mol": 895}
{"ion_formed": "CCC(=O)c1noc(C(=O)c2[nH+]cnc3cnncc23)n1", "atom": "N", "proton_affinity_kj_per_mol": 865}
{"ion_formed": "CCC(=O)c1noc(C(=O)c2ncnc3cnncc23)[nH+]1", "atom": "N", "proton_affinity_kj_per_mol": 856}
{"ion_formed": "CCC(=O)c1noc(C(=O)c2nc[nH+]c3cnncc23)n1", "atom": "N", "proton_affinity_kj_per_mol": 839}
{"ion_formed": "CCC(=[OH+])c1noc(C(=O)c2ncnc3cnncc23)n1", "atom": "O", "proton_affinity_kj_per_mol": 807}
{"ion_formed": "CCC(=O)c1nc(C(=O)c2ncnc3cnncc23)o[nH+]1", "atom": "N", "proton_affinity_kj_per_mol": 806}
{"ion_formed": "CCC(=O)c1noc(C(=[OH+])c2ncnc3cnncc23)n1", "atom": "O", "proton_affinity_kj_per_mol": 769}